Proton affinities (computed, isolated molecules, 298.15 K, from a machine-learned potential, ±0.6 kcal/mol):

**CC(=O)OC(O)C(=O)OCCN**

| ion formed | atom | proton affinity (kcal/mol) |
| --- | --- | --- |
| CC(=O)OC(O)C(=O)OCC[NH3+] | N | 228.5 |

**O=[N+]([O-])c1ccc2nc(O)[nH]c2c1**

| ion formed | atom | proton affinity (kcal/mol) |
| --- | --- | --- |
| O=[N+]([O-])c1ccc2[nH+]c(O)[nH]c2c1 | N | 211.8 |
| O=[N+]([O-])c1ccc2nc([OH2+])[nH]c2c1 | O | 153.8 |

**N#Cc1ccc(CC(=O)OP(=O)(O)O)cc1**

| ion formed | atom | proton affinity (kcal/mol) |
| --- | --- | --- |
| N#Cc1ccc(CC(=O)OP(O)(O)=[OH+])cc1 | O | 199.4 |
| N#Cc1ccc(CC(=[OH+])OP(=O)(O)O)cc1 | O | 194.9 |
| [NH+]#Cc1ccc(CC(=O)OP(=O)(O)O)cc1 | N | 194.2 |

**C=CCC(=O)Nc1cccc(N(C)C)c1**

| ion formed | atom | proton affinity (kcal/mol) |
| --- | --- | --- |
| C=CCC(=O)Nc1cccc([NH+](C)C)c1 | N | 229.8 |
| C=CCC(=[OH+])Nc1cccc(N(C)C)c1 | O | 218.8 |

**COc1c[nH]c2cc(C=O)ccc12**

| ion formed | atom | proton affinity (kcal/mol) |
| --- | --- | --- |
| COc1c[nH]c2cc(C=[OH+])ccc12 | O | 214.4 |
| C[OH+]c1c[nH]c2cc(C=O)ccc12 | O | 186.5 |

**Cc1ccc(C(C)(N)C#N)cc1**

| ion formed | atom | proton affinity (kcal/mol) |
| --- | --- | --- |
| Cc1ccc(C(C)([NH3+])C#N)cc1 | N | 209.9 |
| Cc1ccc(C(C)(N)C#[NH+])cc1 | N | 195.2 |

**COC(CCC#N)(OC)c1ccc(C)cc1**

| ion formed | atom | proton affinity (kcal/mol) |
| --- | --- | --- |
| COC(CCC#[NH+])(OC)c1ccc(C)cc1 | N | 200.8 |